Conformers, computed (gas phase, atoms numbered as in the SMILES, hydrogens last, machine-learned potential, ±0.1 kcal/mol)

**C[C@H]1CN[C@H](CCF)[C@@H](/C=N/O)C1**

{"conformer": "1", "shape": "N4-C5-C6-C7 65°; C5-C6-C7-F8 66°; C5-C9-C10-N11 -122°; C10-N11-O12-H28 180°; C1 on C2 equatorial; C6 on C5 equatorial; C10 on C9 equatorial", "relative_energy_kcal_per_mol": 0.00}
{"conformer": "2", "shape": "N4-C5-C6-C7 59°; C5-C6-C7-F8 176°; C5-C9-C10-N11 -121°; C10-N11-O12-H28 -180°; C1 on C2 equatorial; C6 on C5 equatorial; C10 on C9 equatorial", "relative_energy_kcal_per_mol": 0.66}
{"conformer": "3", "shape": "N4-C5-C6-C7 150°; C5-C6-C7-F8 -64°; C5-C9-C10-N11 -114°; C10-N11-O12-H28 179°; C1 on C2 equatorial; C6 on C5 equatorial; C10 on C9 equatorial", "relative_energy_kcal_per_mol": 0.86}
{"conformer": "4", "shape": "N4-C5-C6-C7 -84°; C5-C6-C7-F8 55°; C5-C9-C10-N11 14°; C10-N11-O12-H28 -180°; C1 on C2 equatorial; C6 on C5 equatorial; C10 on C9 equatorial", "relative_energy_kcal_per_mol": 1.35}
{"conformer": "5", "shape": "N4-C5-C6-C7 63°; C5-C6-C7-F8 67°; C5-C9-C10-N11 106°; C10-N11-O12-H28 180°; C1 on C2 equatorial; C6 on C5 equatorial; C10 on C9 equatorial", "relative_energy_kcal_per_mol": 1.50}

**CC(C)[C@H]1CC[C@H](N)[C@H](C#N)C1**

{"conformer": "1", "shape": "C1-C2-C4-C5 57°; C6-C7-N8-H26 -61°; C2 on C4 equatorial; N8 on C7 equatorial; C10 on C9 axial", "relative_energy_kcal_per_mol": 0.00}
{"conformer": "2", "shape": "C1-C2-C4-C5 56°; C6-C7-N8-H26 54°; C2 on C4 equatorial; N8 on C7 equatorial; C10 on C9 axial", "relative_energy_kcal_per_mol": 1.51}
{"conformer": "3", "shape": "C1-C2-C4-C5 59°; C6-C7-N8-H26 177°", "relative_energy_kcal_per_mol": 5.96}
{"conformer": "4", "shape": "C1-C2-C4-C5 170°; C6-C7-N8-H26 -179°", "relative_energy_kcal_per_mol": 5.98}
{"conformer": "5", "shape": "C1-C2-C4-C5 178°; C6-C7-N8-H26 176°", "relative_energy_kcal_per_mol": 6.16}